**Isomers, computed (gas phase, 298.15 K)**

C6H8O2 (±0.8 kJ/mol):

| isomer | relative enthalpy (kJ/mol) |
| --- | --- |
| O=CC/C=C/CC=O | 0.0 |
| O=CC/C=C\CC=O | 5.5 |

C14H12N2 (±1.1 kJ/mol):

| isomer | relative enthalpy (kJ/mol) |
| --- | --- |
| N#CC/C=C(/c1ccc(C#N)cc1)C1CC1 | 0.0 |
| N#CC/C=C(\c1ccc(C#N)cc1)C1CC1 | 0.9 |

C10H11NS (±2 kJ/mol):

| isomer | relative enthalpy (kJ/mol) |
| --- | --- |
| CSc1c[nH]c2cc(C)ccc12 | 0.0 |
| C=CCC(=S)Cc1ccncc1 | 142.7 |
| CSc1ccc2c(C)c[nH]c2c1 | 2.7 |
| S=C(Cc1ccncc1)C1CC1 | 152.8 |
| CS[C@@H](CC#N)c1ccccc1 | 43.5 |
| C#C[C@@H]1C[C@]2(C#C)CCN[C@@H]2S1 | 374.7 |

C10H11N (±2 kJ/mol):

| isomer | relative enthalpy (kJ/mol) |
| --- | --- |
| C#CC[C@@H]1C[C@H]1/C=C/CC#N | 323.9 |
| N#C[C@H]1C=C[C@@H](C2CC2)C=C1 | 194.2 |
| CCCc1ccc(C#N)cc1 | 0.0 |

C12H11NO (±1 kJ/mol):

| isomer | relative enthalpy (kJ/mol) |
| --- | --- |
| N#CC/C=C/C=C/C=C\c1ccco1 | 7.2 |
| N#CC/C=C/C=C/C=C/c1ccco1 | 0.0 |
| N#CC/C=C/C=C\C=C/c1ccco1 | 14.5 |
| N#CC/C=C/C=C\C=C\c1ccco1 | 6.1 |

C13H20F2N2O2S3 (±1.3 kJ/mol):

| isomer | relative enthalpy (kJ/mol) |
| --- | --- |
| C#C[C@@H]1SC[C@@H](C(F)F)CC[C@@]2(S(N)(=O)=O)[C@H](SC)NC[C@@H]12 | 0.6 |
| C#C[C@@H]1SC[C@H](C(F)F)CC[C@@]2(S(N)(=O)=O)[C@@H]1CN[C@H]2SC | 0.0 |
| C#C[C@@H]1SC[C@@H](C(F)F)CC[C@]2(S(N)(=O)=O)[C@H](SC)NC[C@@H]12 | 5.0 |
| C#C[C@@H]1SC[C@H](C(F)F)CC[C@@]2(S(N)(=O)=O)[C@@H](SC)NC[C@H]12 | 10.9 |